## Bond lengths and angles, calculated (gas phase, atoms numbered as in the SMILES, hydrogens last)

### O=C(C(=O)[N+](=O)[O-])c1ccco1

bond: length (Å)
O1=C2: 1.210
C2-C3: 1.532
C3=O4: 1.186
C3-N5: 1.514
N5=O6: 1.217
N5-O7: 1.214
C2-C8: 1.447
C8:C9: 1.370
C9:C10: 1.419
C10:C11: 1.361
C11:O12: 1.347
O12:C8: 1.361

angle: value (degrees)
O1-C2-C3: 117.7
O1-C2-C8: 125.6
C3-C2-C8: 116.7
C2-C3-O4: 129.6
C2-C3-N5: 110.5
O4-C3-N5: 119.9
C3-N5-O6: 114.9
C3-N5-O7: 116.8
O6-N5-O7: 128.3
C2-C8-C9: 133.7
C2-C8-O12: 116.0
C9-C8-O12: 110.3
C8-C9-C10: 106.0
C9-C10-C11: 105.9

### O=C(C(=O)c1ccc(Cl)cc1)c1ccc(F)cc1

bond: length (Å)
O1=C2: 1.216
C2-C3: 1.530
C3=O4: 1.215
C3-C5: 1.482
C5:C6: 1.395
C6:C7: 1.389
C7:C8: 1.388
C8-Cl9: 1.727
C8:C10: 1.392
C10:C11: 1.384
C2-C12: 1.480
C12:C13: 1.398
C13:C14: 1.384
C14:C15: 1.387
C15-F16: 1.338
C15:C17: 1.383
C17:C18: 1.389
C11:C5: 1.397
C18:C12: 1.396

angle: value (degrees)
O1-C2-C3: 117.9
O1-C2-C12: 123.0
C3-C2-C12: 119.1
C2-C3-O4: 118.2
C2-C3-C5: 118.8
O4-C3-C5: 122.9
C3-C5-C6: 122.2
C3-C5-C11: 118.0
C6-C5-C11: 119.7
C5-C6-C7: 120.2
C6-C7-C8: 119.1
C7-C8-Cl9: 119.3
C7-C8-C10: 121.5
Cl9-C8-C10: 119.3